Deprotonation enthalpies (calculated, gas phase, 298.15 K, ±2 kJ/mol)

OCc1cccc(OCBr)c1:

{"ion_formed": "[O-]Cc1cccc(OCBr)c1", "atom": "O", "deprotonation_enthalpy_kj_per_mol": 1526.1}

C#CCC1CCC(c2ccc(F)cc2)C1=O:

{"ion_formed": "C#CCC1CC[C-](c2ccc(F)cc2)C1=O", "atom": "C", "deprotonation_enthalpy_kj_per_mol": 1423.2}
{"ion_formed": "C#CC[C-]1CCC(c2ccc(F)cc2)C1=O", "atom": "C", "deprotonation_enthalpy_kj_per_mol": 1477.2}
{"ion_formed": "[C-]#CCC1CCC(c2ccc(F)cc2)C1=O", "atom": "C", "deprotonation_enthalpy_kj_per_mol": 1537.3}